# Isomers of C13H13NO4 (computed, isolated molecules, 298.15 K, ±0.8 kcal/mol)

isomer	enthalpy above the lowest of these (kcal/mol)
CO[C@H](C(=O)Nc1ccco1)c1cccc(O)c1	0.0
COC(=O)C#COCCc1ccccc1/C=N/O	74.2